Calculated enthalpies of isomers (isolated molecules, 298.15 K)

C11H12N6O2 (±3 kJ/mol)

{"isomer": "CO/C(=C/[C@H]1CCOc2cnnnc21)n1ccnn1", "enthalpy_above_the_lowest_of_these_kj_per_mol": 503}
{"isomer": "CCc1nncc(C(=O)Nc2cnncn2)c1OC", "enthalpy_above_the_lowest_of_these_kj_per_mol": 322}
{"isomer": "COc1ccc(NC(=O)c2cncnn2)cc1NN", "enthalpy_above_the_lowest_of_these_kj_per_mol": 316}
{"isomer": "O=C(C/N=N/c1ccncc1)Nc1c[nH]nc1CO", "enthalpy_above_the_lowest_of_these_kj_per_mol": 276}
{"isomer": "CNc1cccc(C(=O)CNC(=O)c2nnn[nH]2)c1", "enthalpy_above_the_lowest_of_these_kj_per_mol": 193}
{"isomer": "CC(=O)N[C@H](c1cc(C(N)=O)ccn1)c1nc[nH]n1", "enthalpy_above_the_lowest_of_these_kj_per_mol": 22}
{"isomer": "O=C(CNC(=O)Nc1ccccc1)Nc1ncn[nH]1", "enthalpy_above_the_lowest_of_these_kj_per_mol": 0}

C7H13NO4 (±2 kJ/mol)

{"isomer": "COC(=O)[C@H]1CCOC[C@H](N)O1", "enthalpy_above_the_lowest_of_these_kj_per_mol": 69}
{"isomer": "COCC/C(=N\\CC(=O)O)OC", "enthalpy_above_the_lowest_of_these_kj_per_mol": 61}
{"isomer": "COCCOC(=O)CNC(C)=O", "enthalpy_above_the_lowest_of_these_kj_per_mol": 0}

C7H11NO2 (±0.8 kJ/mol)

{"isomer": "CC(=O)/C=C\\CNC(C)=O", "enthalpy_above_the_lowest_of_these_kj_per_mol": 0}
{"isomer": "CC(=O)/C=C/CNC(C)=O", "enthalpy_above_the_lowest_of_these_kj_per_mol": 0}

C14H28N3OPS (±1.3 kJ/mol)

{"isomer": "CP(C)[C@H]1CSCN[C@@H]1C(=O)C[C@@H]1CCCNCNC1", "enthalpy_above_the_lowest_of_these_kj_per_mol": 15}
{"isomer": "CP(C)[C@H]1CSCN[C@H]1C(=O)C[C@H]1CCCNCNC1", "enthalpy_above_the_lowest_of_these_kj_per_mol": 15}
{"isomer": "CP(C)[C@H]1CSCN[C@H]1C(=O)C[C@@H]1CCCNCNC1", "enthalpy_above_the_lowest_of_these_kj_per_mol": 2}
{"isomer": "CP(C)[C@H]1CSCN[C@@H]1C(=O)C[C@H]1CCCNCNC1", "enthalpy_above_the_lowest_of_these_kj_per_mol": 0}